Bond dissociation enthalpies (computed, isolated molecules, 298.15 K, some bonds left out, from a machine-learned potential, ±0.02 eV)

Fc1nsc(F)c1F

bond: radicals formed; bond dissociation enthalpy (eV)
C-F: fluorine atom ([F]) + Fc1[c]nsc1F; 5.379
C-F: Fc1[c]snc1F + fluorine atom ([F]); 5.278
C-F: Fc1[c]c(F)sn1 + fluorine atom ([F]); 5.299

C=CC1CC1=O

C-H: [CH]=CC1CC1=O + hydrogen atom ([H]); 4.831
C-H: C=[C]C1CC1=O + hydrogen atom ([H]); 4.598
C-H: C=C[C]1CC1=O + hydrogen atom ([H]); 3.831

CN1CC(F)CC1=O

C-N: methyl radical ([CH3]) + O=C1CC(F)C[N]1; 4.098
C-F: CN1C[CH]CC1=O + fluorine atom ([F]); 4.865
C-H: [CH2]N1CC(F)CC1=O + hydrogen atom ([H]); 4.049
C-H: CN1[CH]C(F)CC1=O + hydrogen atom ([H]); 3.966
C-H: CN1C[C](F)CC1=O + hydrogen atom ([H]); 4.340
C-H: CN1CC(F)[CH]C1=O + hydrogen atom ([H]); 4.239

C#CC1CN1

C-C: [C]#C + [CH]1CN1; 5.661
C-H: [C]#CC1CN1 + hydrogen atom ([H]); 5.700
C-H: C#C[C]1CN1 + hydrogen atom ([H]); 4.246
C-H: C#CC1[CH]N1 + hydrogen atom ([H]); 4.544
N-H: C#CC1C[N]1 + hydrogen atom ([H]); 4.151

ON=Cn1cccn1

N-O: hydroxyl radical ([OH]) + [N]=Cn1cccn1; 2.763
C-N: [CH]=NO + C1=C[N]N=C1; 4.488
O-H: [O]N=Cn1cccn1 + hydrogen atom ([H]); 3.734
C-H: ON=[C]n1cccn1 + hydrogen atom ([H]); 4.785
C-H: ON=Cn1[c]ccn1 + hydrogen atom ([H]); 5.198
C-H: ON=Cn1c[c]cn1 + hydrogen atom ([H]); 5.229
C-H: ON=Cn1cc[c]n1 + hydrogen atom ([H]); 5.089

C=CCCOCOCC

C-C: vinyl radical ([CH]=C) + [CH2]COCOCC; 4.372
C-C: allyl radical ([CH2]C=C) + [CH2]OCOCC; 3.147
C-O: [CH2]CC=C + CCOC[O]; 3.706
C-O: C=CCC[O] + [CH2]OCC; 3.841
C-O: [CH2]OCCC=C + CC[O]; 3.848
C-O: C=CCCOC[O] + ethyl radical ([CH2]C); 3.692
C-C: [CH2]OCOCCC=C + methyl radical ([CH3]); 3.819
C-H: [CH]=CCCOCOCC + hydrogen atom ([H]); 4.828
C-H: C=[C]CCOCOCC + hydrogen atom ([H]); 4.679
C-H: C=C[CH]COCOCC + hydrogen atom ([H]); 3.761
C-H: C=CC[CH]OCOCC + hydrogen atom ([H]); 4.171
C-H: C=CCCO[CH]OCC + hydrogen atom ([H]); 4.216
C-H: C=CCCOCO[CH]C + hydrogen atom ([H]); 4.147
C-H: [CH2]COCOCCC=C + hydrogen atom ([H]); 4.436

NC1COC(=O)C1S

C-N: amino radical ([NH2]) + O=C1OC[CH]C1S; 3.711
C-S: NC1[CH]C(=O)OC1 + sulfanyl radical ([SH]); 3.014
N-H: [NH]C1COC(=O)C1S + hydrogen atom ([H]); 4.407
C-H: N[C]1COC(=O)C1S + hydrogen atom ([H]); 3.962
C-H: NC1[CH]OC(=O)C1S + hydrogen atom ([H]); 4.268
C-H: NC1COC(=O)[C]1S + hydrogen atom ([H]); 3.642
S-H: NC1COC(=O)C1[S] + hydrogen atom ([H]); 3.821

CC(=O)C=COC(C)=O

C-C: methyl radical ([CH3]) + CC(=O)OC=C[C]=O; 3.649
C-C: acetyl radical (C[C]=O) + [CH]=COC(C)=O; 4.296
C-O: [CH]=CC(C)=O + CC([O])=O; 4.364
C-O: CC(=O)C=C[O] + acetyl radical (C[C]=O); 3.291
C-C: CC(=O)C=CO[C]=O + methyl radical ([CH3]); 4.149
C-H: [CH2]C(=O)C=COC(C)=O + hydrogen atom ([H]); 4.191
C-H: CC(=O)[C]=COC(C)=O + hydrogen atom ([H]); 4.939
C-H: CC(=O)C=[C]OC(C)=O + hydrogen atom ([H]); 4.890
C-H: [CH2]C(=O)OC=CC(C)=O + hydrogen atom ([H]); 4.262